Enthalpies of homolysis, computed (isolated molecules, 298.15 K, from a machine-learned potential, ±2 kJ/mol)

Nc1ncno1

bond	radicals formed	enthalpy of homolysis (kJ/mol)
N-H	[NH]c1ncno1 + [H] (hydrogen atom)	411.0
C-H	Nc1n[c]no1 + [H] (hydrogen atom)	493.3
C-N	[NH2] (amino radical) + [c]1ncno1	493.9

Cc1ccnn1C(CO)Nc1cc[nH]c1

bond	radicals formed	enthalpy of homolysis (kJ/mol)
C-N	Cc1ccnn1[CH]CO + [NH]c1cc[nH]c1	284.4
C-C	Cc1ccnn1[CH]Nc1cc[nH]c1 + [CH2]O	340.1
N-H	Cc1ccnn1C(CO)[N]c1cc[nH]c1 + [H] (hydrogen atom)	359.5
N-H	Cc1ccnn1C(CO)NC1=C[N]C=C1 + [H] (hydrogen atom)	370.6
C-N	CC1=CC=N[N]1 + OC[CH]Nc1cc[nH]c1	378.4
C-H	[CH2]c1ccnn1C(CO)Nc1cc[nH]c1 + [H] (hydrogen atom)	381.5
C-H	Cc1ccnn1[C](CO)Nc1cc[nH]c1 + [H] (hydrogen atom)	389.0
C-H	Cc1ccnn1C([CH]O)Nc1cc[nH]c1 + [H] (hydrogen atom)	400.0
C-O	[CH2]C(Nc1cc[nH]c1)n1nccc1C + [OH] (hydroxyl radical)	413.6
C-N	Cc1ccnn1C([NH])CO + [c]1cc[nH]c1	451.8
O-H	Cc1ccnn1C(C[O])Nc1cc[nH]c1 + [H] (hydrogen atom)	454.3
C-C	[CH3] (methyl radical) + OCC(Nc1cc[nH]c1)n1[c]ccn1	470.9
C-H	Cc1ccnn1C(CO)Nc1[c][nH]cc1 + [H] (hydrogen atom)	483.6
C-H	Cc1c[c]nn1C(CO)Nc1cc[nH]c1 + [H] (hydrogen atom)	489.5
C-H	Cc1ccnn1C(CO)Nc1c[c][nH]c1 + [H] (hydrogen atom)	498.4
C-H	Cc1ccnn1C(CO)Nc1[c]c[nH]c1 + [H] (hydrogen atom)	502.0
C-H	Cc1[c]cnn1C(CO)Nc1cc[nH]c1 + [H] (hydrogen atom)	503.7

CC(=O)Nc1ccncc1Cl

bond	radicals formed	enthalpy of homolysis (kJ/mol)
C-N	C[C]=O (acetyl radical) + [NH]c1ccncc1Cl	364.0
C-C	[CH3] (methyl radical) + O=[C]Nc1ccncc1Cl	373.6
C-Cl	CC(=O)Nc1[c]cncc1 + [Cl] (chlorine atom)	410.0
C-H	[CH2]C(=O)Nc1ccncc1Cl + [H] (hydrogen atom)	410.1
N-H	CC(=O)[N]c1ccncc1Cl + [H] (hydrogen atom)	430.7
C-H	CC(=O)Nc1ccn[c]c1Cl + [H] (hydrogen atom)	453.2
C-H	CC(=O)Nc1c[c]ncc1Cl + [H] (hydrogen atom)	453.7
C-N	CC([NH])=O + Clc1[c]ccnc1	474.5
C-H	CC(=O)Nc1[c]cncc1Cl + [H] (hydrogen atom)	475.7